## Geometry and vibrations, computed (isolated molecules, Å, at the energy minimum)

### C=CC/C=C/N(C)CCC=C, C10H17N

Frequencies (harmonic, cm-1): 29, 56, 60, 75, 100, 120, 137, 202, 250, 261, 298, 316, 350, 419, 426, 463, 502, 570, 642, 683, 786, 808, 867, 909, 931, 936, 954, 954, 968, 1004, 1020, 1025, 1043, 1080, 1096, 1139, 1146, 1153, 1226, 1238, 1273, 1293, 1303, 1313, 1320, 1328, 1332, 1390, 1396, 1411, 1455, 1457, 1459, 1481, 1487, 1493, 1503, 1525, 1689, 1694, 1708, 2978, 3016, 3026, 3037, 3059, 3072, 3078, 3094, 3126, 3138, 3138, 3143, 3146, 3148, 3175, 3233, 3236
Zero-point energy: 654 kJ/mol
Entropy at 298.15 K (vibrations below 60 cm^-1 counted as 60): 482.7 J/(mol K)
Rotational constants (GHz): 1.970, 0.392, 0.356

28
C=CC/C=C/N(C)CCC=C
C -0.48 -1.08 0.13
H -2.07 1.16 2.48
H 3.97 2.01 -1.98
H 0.19 -0.39 -3.04
C -4.12 0.75 2.57
H -4.92 0.04 2.38
H -1.71 -1.36 2.38
H -2.32 -0.20 -0.41
C 3.53 0.70 -0.39
H 1.53 0.88 0.33
H 0.09 -1.54 0.93
H 5.42 1.44 -0.98
C 4.35 1.42 -1.16
N 0.21 -1.03 -1.07
H -0.65 0.72 -1.93
H 1.74 1.30 -1.37
C -0.44 -0.34 -2.16
C 2.06 0.60 -0.59
H 3.95 0.12 0.42
H 2.02 -1.52 -0.22
C -2.41 -0.87 1.70
H -4.39 1.71 2.99
C -1.74 -0.68 0.37
H -1.39 -0.82 -2.38
H -3.28 -1.52 1.60
H 2.09 -1.10 -1.92
C -2.85 0.44 2.29
C 1.64 -0.83 -0.97

### C=CC/C=C\N(C)CCC=C, C10H17N

Frequencies (harmonic, cm-1): 24, 53, 63, 77, 128, 141, 158, 197, 245, 262, 311, 326, 393, 435, 472, 536, 561, 569, 619, 713, 746, 789, 838, 887, 933, 939, 940, 956, 963, 996, 1018, 1028, 1030, 1069, 1080, 1108, 1129, 1152, 1190, 1227, 1284, 1298, 1323, 1325, 1329, 1338, 1352, 1417, 1427, 1440, 1453, 1461, 1471, 1482, 1491, 1504, 1507, 1532, 1687, 1692, 1702, 2986, 3019, 3037, 3039, 3050, 3075, 3084, 3090, 3136, 3138, 3144, 3147, 3151, 3156, 3174, 3239, 3240
Zero-point energy: 656 kJ/mol
Entropy at 298.15 K (vibrations below 60 cm^-1 counted as 60): 472.1 J/(mol K)
Rotational constants (GHz): 3.083, 0.424, 0.416

28
C=CC/C=C\N(C)CCC=C
H -0.26 1.52 2.30
H 0.40 -0.58 2.00
H 2.16 0.76 -1.19
C -1.74 0.98 0.82
H -1.59 0.74 4.32
H 1.70 -1.19 0.97
H 1.44 0.56 1.11
H -2.72 1.34 0.52
C 0.66 -0.78 -1.34
C 2.02 0.23 -3.24
H -2.46 -1.18 2.09
N 0.03 -0.54 -0.05
H -0.11 -1.10 -2.04
H 0.69 1.27 -1.96
C -2.28 -0.81 3.09
H -1.77 2.34 2.45
H 1.52 -1.80 -3.59
C 2.01 -0.90 -3.95
C 1.39 0.44 -1.90
C -1.14 0.20 -0.09
C -1.75 0.40 3.30
H 2.54 1.09 -3.65
C 0.94 -0.42 1.07
H -2.55 -1.44 3.92
H 1.36 -1.61 -1.22
C -1.33 1.36 2.22
H -1.66 0.07 -1.03
H 2.50 -0.96 -4.91